Computed conformers (isolated molecules, atoms numbered as in the SMILES, hydrogens last, machine-learned potential, ±0.1 kcal/mol):

O=[N+]([O-])c1ccc(/N=C/C=C\B(O)O)cc1:

conformer: shape | relative energy (kcal/mol)
1: O1-N2-C4-C5 -180°; C6-C7-N8-C9 139°; N8-C9-C10-C11 -178°; C10-C11-B12-O13 2°; C11-B12-O13-H22 -180° | 0.00
2: O1-N2-C4-C5 -1°; C6-C7-N8-C9 44°; N8-C9-C10-C11 180°; C10-C11-B12-O13 -3°; C11-B12-O13-H22 179° | 2.37
3: O1-N2-C4-C5 180°; C6-C7-N8-C9 142°; N8-C9-C10-C11 11°; C10-C11-B12-O13 -104°; C11-B12-O13-H22 12° | 4.33
4: O1-N2-C4-C5 -1°; C6-C7-N8-C9 135°; N8-C9-C10-C11 -13°; C10-C11-B12-O13 107°; C11-B12-O13-H22 177° | 5.82

O=[N+]([O-])c1ccc(/N=C\C=C/B(O)O)cc1:

1: O1-N2-C4-C5 178°; C6-C7-N8-C9 111°; N8-C9-C10-C11 176°; C10-C11-B12-O13 0°; C11-B12-O13-H22 -180° | 0.00
2: O1-N2-C4-C5 -179°; C6-C7-N8-C9 90°; N8-C9-C10-C11 -178°; C10-C11-B12-O13 -179°; C11-B12-O13-H22 0° | 0.02
3: O1-N2-C4-C5 -180°; C6-C7-N8-C9 74°; N8-C9-C10-C11 -177°; C10-C11-B12-O13 -137°; C11-B12-O13-H22 -179° | 1.20

O=[N+]([O-])c1ccc(/N=C\C=C\B(O)O)cc1:

1: O1-N2-C4-C5 -179°; C6-C7-N8-C9 -70°; N8-C9-C10-C11 177°; C10-C11-B12-O13 -1°; C11-B12-O13-H22 -180° | 0.00
2: O1-N2-C4-C5 -180°; C6-C7-N8-C9 74°; N8-C9-C10-C11 -178°; C10-C11-B12-O13 -178°; C11-B12-O13-H22 180° | 0.30
3: O1-N2-C4-C5 -180°; C6-C7-N8-C9 73°; N8-C9-C10-C11 -178°; C10-C11-B12-O13 -178°; C11-B12-O13-H22 -180° | 1.84